## Weakest bonds of unstable molecules (calculated, isolated molecules, 298.15 K, machine-learned potential, ±0.02 eV)

molecule: weakest bond; bond dissociation enthalpy (eV)
- CC(=O)NCC(=O)OOC(C)=O: O-O; 1.553
- COOC=CCC(=O)O: O-O; 0.577
- O=C1CCCCN1[N+](=O)[O-]: N-N; 1.942
- Cc1cccc(OO)c1: O-O; 0.963
- C=C(C)CCO[N+](=O)[O-]: N-O; 1.805
- COOCC(O)CBr: O-O; 1.690